Calculated bonds broken and formed (isolated molecules, 298.15 K, bond dissociation enthalpies in kJ/mol, ±1.9 kJ/mol)

COC(=O)C(C)=N + Cl → CC(=N)Cl + COC=O: ΔH 26.7 kJ/mol
  broken: C-C in COC(=O)C(C)=N 374.4, Cl-H in Cl 431.1
  formed: C-Cl in CC(=N)Cl 362.9, C-H in COC=O 415.9